## Computed bonds broken and formed (isolated molecules, 298.15 K, bond dissociation enthalpies in kJ/mol, ±2 kJ/mol)

C=CC(Br)SC=COc1ccccc1 + hydrogen ([H][H]) → C=CSC(Br)C=C + phenol (Oc1ccccc1): ΔH -59.2 kJ/mol
  broken: C-O in C=CC(Br)SC=COc1ccccc1 337.8, H-H in hydrogen ([H][H]) 435.4
  formed: C-H in C=CSC(Br)C=C 465.8, O-H in phenol (Oc1ccccc1) 366.6